## Electron affinities of radicals, computed (gas phase, 298.15 K, from a machine-learned potential, ±0.5 kcal/mol)

radical                           anion                              electron affinity (kcal/mol)
CC(C)(C)c1ccc([NH])cn1            CC(C)(C)c1ccc([NH-])cn1            42.2
[CH2]S(=O)(=O)c1ccc(C(C)(C)C)cn1  [CH2-]S(=O)(=O)c1ccc(C(C)(C)C)cn1  53.5
CC(C)(C)c1ccc([S])nc1             CC(C)(C)c1ccc([S-])nc1             58.4
CC(C)(C)c1ccc([S])cn1             CC(C)(C)c1ccc([S-])cn1             58.9